Enthalpies of homolysis of O=C1OC(Br)CC1S, calculated (isolated molecules, 298.15 K, ±0.5 kcal/mol)

bond,radicals formed,enthalpy of homolysis (kcal/mol)
C-S,O=C1[CH]CC(Br)O1 + [SH] (sulfanyl radical),68.1
C-Br,O=C1O[CH]CC1S + [Br] (bromine atom),68.5
C-H,O=C1OC(Br)C[C]1S + [H] (hydrogen atom),83.7
S-H,O=C1OC(Br)CC1[S] + [H] (hydrogen atom),88.8
C-H,O=C1OC(Br)[CH]C1S + [H] (hydrogen atom),97.1
C-H,O=C1O[C](Br)CC1S + [H] (hydrogen atom),98.5